## Reaction enthalpies from bond strengths, calculated (isolated molecules, 298.15 K, bond dissociation enthalpies in kcal/mol, ±0.5 kcal/mol)

COC(C)(O)C(C)=O + hydrogen bromide, Br → CC(=O)Br + COC(C)O: ΔH 2.5 kcal/mol
  broken: C-C in COC(C)(O)C(C)=O 81.0, Br-H in hydrogen bromide, Br 87.2
  formed: C-Br in CC(=O)Br 69.3, C-H in COC(C)O 96.4